**Calculated heats of reaction (isolated molecules, 298.15 K, from a machine-learned potential, ±3 kJ/mol)**

reaction	reaction enthalpy (kJ/mol)
O=S(=O)(O)OC=CCBr + bromine, BrBr ⇌ O=S(=O)(O)OC(Br)C(Br)CBr	-99
O=S(=O)(O)OC=CCBr + water, O ⇌ O=S(=O)(O)OCC(O)CBr	-62
O=S(=O)(O)OC=CCBr + hydrogen bromide, Br ⇌ O=S(=O)(O)OC(Br)CCBr	-66
O=S(=O)(O)OC=CCBr + ammonia, N ⇌ NCC=COS(=O)(=O)O + hydrogen bromide, Br	-7
CC(=O)OC(C)N=[N+]=[N-] + chlorine, ClCl ⇌ CC(N=[N+]=[N-])OC(=O)CCl + hydrogen chloride, Cl	-95
CC(=O)OC(C)N=[N+]=[N-] + methane, C ⇌ ethane, CC + CC(=O)OCN=[N+]=[N-]	34
CC(=O)OC(C)N=[N+]=[N-] + methane, C ⇌ ethane, CC + CC(N=[N+]=[N-])OC=O	44
CC(=O)OC(C)N=[N+]=[N-] + water, O ⇌ acetic acid, CC(=O)O + CC(O)N=[N+]=[N-]	7
COC(=O)C(=O)P(C)C + hydroxylamine, NO ⇌ COC(=O)C(=NO)P(C)C + water, O	-55
COC(=O)C(=O)P(C)C + water, O ⇌ COC(=O)C(O)(O)P(C)C	-31
COC(=O)C(=O)P(C)C + water, O ⇌ methanol, CO + CP(C)C(=O)C(=O)O	12
COC(=O)C(=O)P(C)C + methane, C ⇌ CC(=O)P(C)C + methyl formate, COC=O	16
CC(=O)C(O)C(=O)CO + methanol, CO ⇌ COC(C)(O)C(O)C(=O)CO	-36
CC(=O)C(O)C(=O)CO ⇌ CC(=O)C(O)C(=O)C=O + hydrogen, [H][H]	112
CC(=O)C(O)C(=O)CO + methylamine, CN ⇌ CN=C(C)C(O)C(=O)CO + water, O	-13
CC(=O)C(O)C(=O)CO + hydroxylamine, NO ⇌ CC(=NO)C(O)C(=O)CO + water, O	-41
[N-]=[N+]=CN + water, O ⇌ NCO + nitrogen, N#N	-269
C=CC1CC(C#N)CO1 + water, O ⇌ N#CC1COC(CCO)C1	-45
C=CC1CC(C#N)CO1 + hydrogen bromide, Br ⇌ CC(Br)C1CC(C#N)CO1	-85
C=CC1CC(C#N)CO1 + hydrogen, [H][H] ⇌ CCC1CC(C#N)CO1	-133
C=CC1CC(C#N)CO1 + chlorine, ClCl ⇌ C=CC1(Cl)CC(C#N)CO1 + hydrogen chloride, Cl	-143
CC(=O)CC(O)CC(=O)N=[N+]=[N-] + water, O ⇌ CC(O)(O)CC(O)CC(=O)N=[N+]=[N-]	-31
CC(=O)CC(O)CC(=O)N=[N+]=[N-] + methane, C ⇌ CC(=O)CCO + CCC(=O)N=[N+]=[N-]	27
CC(=O)CC(O)CC(=O)N=[N+]=[N-] ⇌ CC(=O)CC=CC(=O)N=[N+]=[N-] + water, O	54
CC(=O)CC(O)CC(=O)N=[N+]=[N-] + hydrogen, [H][H] ⇌ CC(=O)CC(O)CC(N)=O + nitrogen, N#N	-355